## Conformers (computed, gas phase, atoms numbered as in the SMILES, hydrogens last, ±0.004 eV)

### O=C(N[C@@H]1SCCC[C@@H]1CCO)c1nccnn1

{"conformer": "1", "shape": "O1-C2-N3-C4 -11°; C2-N3-C4-S5 59°; C8-C9-C10-C11 177°; C9-C10-C11-O12 78°; C10-C11-O12-H32 68°; N3 on C4 axial; C10 on C9 equatorial; hydrogen bond N3-H···O12 2.07 Å", "relative_energy_ev": 0.000}
{"conformer": "2", "shape": "O1-C2-N3-C4 -6°; C2-N3-C4-S5 -106°; C8-C9-C10-C11 52°; C9-C10-C11-O12 53°; C10-C11-O12-H32 64°; N3 on C4 equatorial; C10 on C9 axial", "relative_energy_ev": 0.006}
{"conformer": "3", "shape": "O1-C2-N3-C4 -7°; C2-N3-C4-S5 -129°; C8-C9-C10-C11 169°; C9-C10-C11-O12 -58°; C10-C11-O12-H32 175°", "relative_energy_ev": 0.028}
{"conformer": "4", "shape": "O1-C2-N3-C4 1°; C2-N3-C4-S5 -123°; C8-C9-C10-C11 138°; C9-C10-C11-O12 -178°; C10-C11-O12-H32 -174°; N3 on C4 equatorial; C10 on C9 axial", "relative_energy_ev": 0.063}
{"conformer": "5", "shape": "O1-C2-N3-C4 -6°; C2-N3-C4-S5 -113°; C8-C9-C10-C11 51°; C9-C10-C11-O12 52°; C10-C11-O12-H32 63°; N3 on C4 equatorial; C10 on C9 axial", "relative_energy_ev": 0.079}

### C/C=C/C=C/N

{"conformer": "1", "shape": "C2-C3-C4-C5 -180°; C4-C5-N6-H14 149°", "relative_energy_ev": 0.000}
{"conformer": "2", "shape": "C2-C3-C4-C5 -36°; C4-C5-N6-H14 -23°", "relative_energy_ev": 0.139}

### C/C=C\C=C\N

{"conformer": "1", "shape": "C2-C3-C4-C5 180°; C4-C5-N6-H14 150°", "relative_energy_ev": 0.000}
{"conformer": "2", "shape": "C2-C3-C4-C5 37°; C4-C5-N6-H14 -16°", "relative_energy_ev": 0.129}
{"conformer": "3", "shape": "C2-C3-C4-C5 36°; C4-C5-N6-H14 21°", "relative_energy_ev": 0.139}

### OCc1ccnc(O)n1

{"conformer": "1", "shape": "H10-O1-C2-C3 -1°; O1-C2-C3-C4 -179°; N6-C7-O8-H15 0°; hydrogen bond O1-H···N9 2.00 Å", "relative_energy_ev": 0.000}
{"conformer": "2", "shape": "H10-O1-C2-C3 -1°; O1-C2-C3-C4 -180°; N6-C7-O8-H15 -180°; hydrogen bond O1-H···N9 2.01 Å", "relative_energy_ev": 0.042}
{"conformer": "3", "shape": "H10-O1-C2-C3 -180°; O1-C2-C3-C4 1°; N6-C7-O8-H15 0°", "relative_energy_ev": 0.069}
{"conformer": "4", "shape": "H10-O1-C2-C3 -180°; O1-C2-C3-C4 0°; N6-C7-O8-H15 180°", "relative_energy_ev": 0.086}

### C1CC[C@@H]2NCS[C@@H]2OC1

{"conformer": "1", "shape": "differs in other angles", "relative_energy_ev": 0.000}
{"conformer": "2", "shape": "differs in other angles", "relative_energy_ev": 0.141}
{"conformer": "3", "shape": "differs in other angles", "relative_energy_ev": 0.189}
{"conformer": "4", "shape": "differs in other angles", "relative_energy_ev": 0.214}

### O/N=C/[C@@](O)(F)Cc1cnccn1

{"conformer": "1", "shape": "H14-O1-N2-C3 180°; N2-C3-C4-O5 132°; C3-C4-O5-H16 -165°; C3-C4-C7-C8 -174°; C4-C7-C8-C9 129°; hydrogen bond O5-H···N13 1.91 Å", "relative_energy_ev": 0.000}
{"conformer": "2", "shape": "H14-O1-N2-C3 180°; N2-C3-C4-O5 132°; C3-C4-O5-H16 -120°; C3-C4-C7-C8 73°; C4-C7-C8-C9 -119°; hydrogen bond O5-H···N13 1.94 Å", "relative_energy_ev": 0.064}
{"conformer": "3", "shape": "H14-O1-N2-C3 -179°; N2-C3-C4-O5 -4°; C3-C4-O5-H16 22°; C3-C4-C7-C8 58°; C4-C7-C8-C9 87°; hydrogen bond O5-H···N2 2.11 Å", "relative_energy_ev": 0.069}
{"conformer": "4", "shape": "H14-O1-N2-C3 -179°; N2-C3-C4-O5 -6°; C3-C4-O5-H16 23°; C3-C4-C7-C8 -60°; C4-C7-C8-C9 -92°; hydrogen bond O5-H···N2 2.10 Å", "relative_energy_ev": 0.096}